Geometry, calculated (isolated molecules, Å, at the energy minimum):

COc1cc2c(Br)c(C(=O)Nc3cccc4[nH]nnc34)ccc2s1, C16H11BrN4O2S

Rotational constants (GHz): 0.428, 0.093, 0.082

35
COc1cc2c(Br)c(C(=O)Nc3cccc4[nH]nnc34)ccc2s1
C -1.3895 0.5453 -0.2531
H -2.0954 -0.8769 2.7250
H 2.2745 0.2165 3.5759
C 4.8263 -0.9341 0.9485
C 5.3057 -0.6243 2.2276
H -4.3443 -1.0743 1.6890
C -4.4674 1.5589 -4.5212
Br -0.0227 1.4335 -1.2204
C 0.1047 0.0656 1.7919
C -2.6492 0.4674 -0.8632
H -3.6542 0.9314 -4.8862
C -3.0614 0.9272 -2.1583
O 0.1302 0.3800 2.9668
C 2.5143 -0.4184 1.5543
H 6.3485 -0.6982 2.4951
H -5.2075 1.7008 -5.2999
C -1.1872 0.0420 1.0270
N 5.3905 -1.3593 -0.2133
N 1.2002 -0.3655 1.1002
N 3.3052 -1.2008 -0.6941
H -2.4049 1.4148 -2.8584
H 1.0798 -0.6061 0.1282
H 6.3500 -1.5599 -0.4276
C 2.9716 -0.1082 2.8233
C 3.4787 -0.8376 0.6178
O -5.1443 0.9160 -3.4471
C 4.3473 -0.2159 3.1326
C -3.6987 -0.1349 -0.1434
N 4.4605 -1.5119 -1.1826
S -5.1723 -0.1427 -1.0576
C -4.3758 0.6613 -2.3804
H -4.0728 2.5228 -4.1993
C -3.5238 -0.6273 1.1465
C -2.2719 -0.5248 1.7193
H 4.6553 0.0377 4.1372

N[C@@H](O)[C@H](O)C[C@@H]1CO1, C5H11NO3

Rotational constants (GHz): 3.369, 0.942, 0.823

20
N[C@@H](O)[C@H](O)C[C@@H]1CO1
H 2.8177 0.3053 -0.2063
O -2.3513 -0.1984 1.2251
H 0.0324 1.7019 -0.2707
H -0.6168 -0.0110 2.4461
C -0.6248 0.8314 -0.2881
O 1.9080 -1.7575 -1.2404
H 0.7329 -0.4574 0.7968
N 2.2685 0.5475 -1.0223
H -2.3476 1.8258 0.6347
H -2.0568 1.0050 2.9517
C -1.5168 0.5131 2.1540
C 1.2957 -0.4795 -1.2481
C 0.2188 -0.4259 -0.1730
H 0.8275 -0.2996 -2.2214
H -1.1244 0.8184 -1.2598
H 2.9094 0.5890 -1.8024
O -0.5606 -1.5989 -0.3483
H -1.3424 -1.5020 0.2099
C -1.6692 0.9928 0.7824
H 1.1997 -2.4000 -1.1201